# Calculated geometry (gas phase, Å, at the energy minimum)

28
C13H14O
C -0.80 0.31 -2.94
H -1.46 -1.67 -3.25
O -1.53 1.20 -3.30
H -1.77 1.28 3.92
H -0.28 1.16 -0.56
H -0.68 -1.47 -1.69
C -1.35 -0.99 -2.40
C 2.13 -1.27 1.19
H 0.96 0.78 -4.12
C -2.12 1.08 1.38
H -2.33 -0.82 -1.96
H 0.93 -1.00 2.93
H 0.00 1.26 3.81
C 0.36 0.44 -0.07
H -0.89 -0.25 3.95
C -0.91 0.75 3.51
C -1.01 0.67 2.01
C 1.05 -0.74 1.89
C 0.68 0.43 -3.13
H 2.83 -1.93 1.70
H -2.23 1.00 0.30
C 2.33 -0.95 -0.14
H -2.95 1.50 1.93
C 1.43 -0.10 -0.80
H 3.17 -1.36 -0.69
C 1.63 0.23 -2.21
H 2.66 0.34 -2.53
C 0.14 0.12 1.27
SMILES: C=C(C)c1cccc(/C=C\C(C)=O)c1

16
C5H8OS2
H -3.58 1.99 1.83
H 0.72 -0.00 0.78
H -0.70 -2.53 -0.68
H 3.57 -1.44 -1.07
C -1.17 1.28 -0.38
C 2.77 -1.03 -0.47
C -1.51 1.37 0.91
S -0.72 -1.84 0.47
O -0.31 0.42 -0.96
S -2.53 2.71 1.43
H 3.02 -0.62 0.50
H -1.59 1.96 -1.11
H -1.12 0.71 1.67
H 1.26 -1.44 -1.88
C 1.51 -1.04 -0.91
C 0.37 -0.50 -0.12
SMILES: C=C[C@H](S)O/C=C/S

19
C4H11N3O
H 0.96 1.63 0.13
O -1.24 -1.38 2.37
H -1.30 -0.18 -0.74
H 0.57 -1.99 -0.12
C -0.36 -1.26 1.54
H -0.59 -3.06 0.65
C 0.52 0.63 0.02
C -0.86 0.81 -0.58
H 0.01 0.73 2.12
N 0.00 -2.24 0.68
H 2.31 -0.11 -0.67
H -0.59 2.46 -1.75
N 1.32 -0.21 -0.88
H 1.47 -0.19 1.77
H -1.61 1.38 -2.40
H -1.50 1.34 0.14
N -0.75 1.47 -1.88
C 0.46 0.02 1.43
H 1.17 0.13 -1.82
SMILES: NC[C@H](N)CC(N)=O

18
C6H8O3S
H -0.55 0.90 0.84
H -0.90 -1.58 2.26
H -1.72 1.87 -3.13
H 1.77 0.11 -0.94
O -0.88 -0.42 -1.78
C 0.03 -1.09 2.56
C 0.04 0.15 0.31
H 0.63 -1.76 3.17
C -0.01 0.70 -2.00
C 0.91 0.75 -0.78
S -0.95 2.25 -2.10
C -0.95 -0.72 -0.46
H 0.50 0.52 -2.94
O -1.70 -1.55 -0.04
O 1.96 -0.99 1.15
C 0.80 -0.69 1.34
H 1.25 1.76 -0.56
H -0.23 -0.20 3.13
SMILES: CC(=O)[C@H]1C[C@H](S)OC1=O

18
C6H8O3S
H -1.48 2.26 -2.13
C 1.37 0.29 -0.82
H 1.03 2.35 -1.54
H 2.39 0.62 -0.63
S -0.90 1.05 -2.15
C -0.25 -1.43 0.16
C -1.25 -1.75 1.23
H 1.46 -0.67 1.15
H -2.05 -1.00 1.19
O -0.16 -2.06 -0.86
C 0.07 0.93 1.08
H -0.81 -1.68 2.22
C 0.73 -0.28 0.43
H 1.36 -0.42 -1.64
C 0.49 1.52 -1.10
O -0.36 1.04 2.19
O 0.04 1.96 0.19
H -1.67 -2.73 1.05
SMILES: CC(=O)[C@H]1C[C@@H](S)OC1=O

24
C7H13NO3
C 1.16 -0.85 -0.03
H 0.98 -2.30 2.36
H 3.66 -1.12 -0.23
C 1.22 -2.78 1.41
C -2.77 1.67 -1.02
H 0.30 -3.16 0.97
H -3.38 3.69 -0.73
H 1.72 -0.16 -0.65
H 1.89 -3.62 1.60
H -0.74 3.02 -1.28
O -1.40 3.71 -1.13
C -2.50 3.08 -0.52
H -3.82 1.42 -0.85
H 3.64 -1.38 1.52
H -2.55 1.60 -2.08
H -2.39 3.04 0.57
O -2.06 0.65 -0.31
C -0.75 0.51 -0.59
C 3.31 -1.78 0.56
O -0.15 1.26 -1.35
N 1.87 -1.87 0.49
C -0.17 -0.62 0.11
H 3.75 -2.76 0.43
H -0.82 -1.22 0.73
SMILES: CN(C)/C=C/C(=O)OCCO